Computed proton affinities (gas phase, 298.15 K, from a machine-learned potential, ±0.5 kcal/mol):

**COCC1CCC=C1O**

{"ion_formed": "C[OH+]CC1CCC=C1O", "atom": "O", "proton_affinity_kcal_per_mol": 205.3}

**NC(C=O)C(=O)NCF**

{"ion_formed": "[NH3+]C(C=O)C(=O)NCF", "atom": "N", "proton_affinity_kcal_per_mol": 210.7}
{"ion_formed": "NC(C=O)C(=[OH+])NCF", "atom": "O", "proton_affinity_kcal_per_mol": 206.0}

**COC(CC1CC1)(OC)C(=O)O**

{"ion_formed": "COC(CC1CC1)(OC)C(O)=[OH+]", "atom": "O", "proton_affinity_kcal_per_mol": 201.9}
{"ion_formed": "COC(CC1CC1)([OH+]C)C(=O)O", "atom": "O", "proton_affinity_kcal_per_mol": 198.6}
{"ion_formed": "COC(CC1CC1)(OC)C(=O)[OH2+]", "atom": "O", "proton_affinity_kcal_per_mol": 184.6}

**C=CC(=C)S**

{"ion_formed": "C=CC(=C)[SH2+]", "atom": "S", "proton_affinity_kcal_per_mol": 186.9}

**C#CC1CC(C(F)(F)F)CCCc2ncccc21**

{"ion_formed": "C#CC1CC(C(F)(F)F)CCCc2[nH+]cccc21", "atom": "N", "proton_affinity_kcal_per_mol": 226.2}